**Computed heats of reaction (isolated molecules, 298.15 K, ±0.03 eV)**

| reaction | reaction enthalpy (eV) |
| --- | --- |
| C=CC(C=O)OC=Cc1ccco1 + water, O = CC(O)C(C=O)OC=Cc1ccco1 | -0.625 |
| C#CCC(=S)OCc1ccc([N+](=O)[O-])cc1 + hydrogen, [H][H] = C=CCC(=S)OCc1ccc([N+](=O)[O-])cc1 | -1.805 |
| COC1CSCS1 + chlorine, ClCl = COC1CSC(Cl)S1 + hydrogen chloride, Cl | -1.197 |
| C=CC(COC)SC=CC(=O)O + 1,3-butadiene, C=CC=C = C=CC(COC)SC1CC=CCC1C(=O)O | -1.599 |
| NC1CCCC(C(F)(F)F)C1 + chlorine, ClCl = NC1CC(C(F)(F)F)CCC1Cl + hydrogen chloride, Cl | -1.387 |
| CC#CCC(O)OC(C)=O + hydrogen, [H][H] = CC=CCC(O)OC(C)=O | -1.631 |